Distorted molecules, computed positions (Å) and forces (eV/Å, ±0.009). Atoms in the order of the SMILES, hydrogens last

# COO/C=C\CC(=O)O

Energy above the relaxed shape: 0.301 eV

atom x y z Fx Fy Fz
C1 2.046 1.611 -1.059 4.255 2.846 -0.134
O2 2.725 0.433 -0.758 -0.644 -0.339 0.003
O3 1.628 -0.520 -0.678 -0.007 -0.657 0.165
C4 1.283 -0.624 0.644 -0.036 -0.067 0.009
C5 0.025 -0.882 0.997 0.046 0.013 0.031
C6 -1.102 -0.991 0.026 -0.007 -0.002 -0.008
C7 -2.387 -0.441 0.583 -0.003 -0.005 0.001
O8 -2.575 -0.085 1.716 0.002 0.006 0.013
O9 -3.353 -0.410 -0.358 -0.002 -0.005 -0.015
H10 2.963 2.378 -1.110 -1.874 -1.379 0.066
H11 1.622 1.640 -2.026 -0.773 -0.367 -0.881
H12 1.435 1.984 -0.280 -0.942 -0.047 0.777
H13 2.108 -0.540 1.336 -0.007 -0.007 -0.008
H14 -0.183 -1.043 2.045 -0.002 0.006 -0.020
H15 -1.300 -2.031 -0.247 -0.001 0.005 -0.001
H16 -0.874 -0.479 -0.908 -0.004 -0.002 0.004
H17 -4.144 -0.071 0.080 0.000 0.002 -0.004

# O=CC[C@H](O)[C@@H](O)CC(=O)O

Energy above the relaxed shape: 6.838 eV

atom x y z Fx Fy Fz
O1 -0.278 3.391 0.328 -0.138 -0.198 -0.460
C2 0.557 3.084 -0.489 2.570 -2.037 0.506
C3 0.972 1.560 -0.867 -18.127 6.594 -4.131
C4 -0.243 0.768 -0.172 0.500 -3.512 -7.938
O5 0.020 0.585 1.096 -0.702 1.201 3.107
C6 -0.105 -0.784 -0.906 9.251 6.660 0.631
O7 1.412 -0.993 -0.656 -2.230 4.364 -7.367
C8 -0.765 -1.580 -0.116 -6.744 -9.403 2.394
C9 -0.417 -1.922 1.257 2.989 -1.334 4.437
O10 0.774 -2.192 1.591 -3.927 0.589 -0.687
O11 -1.469 -2.040 2.251 3.122 -0.237 -0.462
H12 1.271 3.793 -0.909 -0.318 0.766 -0.338
H13 1.809 1.298 -0.756 11.756 -3.839 1.833
H14 0.600 1.610 -2.073 1.500 -0.346 2.872
H15 -1.356 0.861 -0.570 1.983 1.450 1.269
H16 -0.141 1.499 1.397 0.182 -0.503 0.963
H17 -0.302 -0.994 -1.901 -0.289 0.779 -2.003
H18 1.478 -1.522 0.022 0.570 -4.424 5.737
H19 -0.727 -2.862 -0.723 -0.359 3.308 1.936
H20 -1.805 -1.265 -0.203 -0.467 -0.600 0.324
H21 -0.974 -2.307 3.125 -1.120 0.721 -2.623